Calculated proton affinities (gas phase, 298.15 K, ±0.6 kcal/mol)

CC(=O)Nc1ccc2cccc(C(C)=O)c2c1:

| ion formed | atom | proton affinity (kcal/mol) |
| --- | --- | --- |
| CC(=O)c1cccc2ccc(NC(C)=[OH+])cc12 | O | 219.3 |
| CC(=O)Nc1ccc2cccc(C(C)=[OH+])c2c1 | O | 214.8 |

CC(=O)Nc1ccc2cccc(C(F)(F)F)c2c1:

| ion formed | atom | proton affinity (kcal/mol) |
| --- | --- | --- |
| CC(=[OH+])Nc1ccc2cccc(C(F)(F)F)c2c1 | O | 214.1 |